Molecules relaxed and distorted, computed positions (Å). Atoms in the order of the SMILES, hydrogens last

**CC#CCC(=O)CC(O)O**

0.366 eV higher:
C1: at (-3.137, -2.375, 0.415)
C2: at (-2.439, -1.115, 0.291)
C3: at (-1.787, -0.096, 0.118)
C4: at (-1.016, 1.162, 0.006)
C5: at (0.249, 0.941, -0.776)
O6: at (0.530, 1.644, -1.701)
C7: at (1.166, -0.157, -0.241)
C8: at (2.539, 0.474, 0.068)
O9: at (3.187, 0.980, -0.966)
O10: at (2.261, 1.449, 1.094)
H11: at (-4.210, -2.176, 0.618)
H12: at (-2.748, -2.963, 1.210)
H13: at (-3.065, -2.929, -0.455)
H14: at (-1.576, 1.950, -0.536)
H15: at (-0.782, 1.566, 0.996)
H16: at (1.321, -0.886, -1.063)
H17: at (0.802, -0.662, 0.640)
H18: at (3.207, -0.252, 0.518)
H19: at (2.510, 1.485, -1.547)
H20: at (3.050, 1.976, 1.220)

Relaxed:
C1: at (-3.155, -2.364, 0.423)
C2: at (-2.411, -1.116, 0.280)
C3: at (-1.806, -0.079, 0.167)
C4: at (-1.043, 1.156, 0.002)
C5: at (0.254, 0.929, -0.749)
O6: at (0.554, 1.624, -1.698)
C7: at (1.188, -0.147, -0.244)
C8: at (2.533, 0.477, 0.104)
O9: at (3.186, 1.024, -0.995)
O10: at (2.251, 1.455, 1.088)
H11: at (-4.202, -2.163, 0.639)
H12: at (-2.749, -2.962, 1.236)
H13: at (-3.103, -2.951, -0.492)
H14: at (-1.618, 1.913, -0.528)
H15: at (-0.765, 1.555, 0.982)
H16: at (1.335, -0.886, -1.031)
H17: at (0.772, -0.642, 0.630)
H18: at (3.208, -0.278, 0.508)
H19: at (2.519, 1.484, -1.524)
H20: at (3.054, 1.970, 1.205)

**COC/C=C/N(C)CNC(C)=O**

2.717 eV higher:
C1: at (0.717, 3.344, 2.808)
O2: at (1.658, 3.358, 1.908)
C3: at (1.832, 2.228, 1.159)
C4: at (0.670, 1.577, 0.418)
C5: at (0.124, 0.517, 0.858)
N6: at (-1.073, -0.150, 0.285)
C7: at (-1.554, 0.425, -0.901)
C8: at (-1.052, -1.485, 0.370)
N9: at (-0.214, -2.218, -0.718)
C10: at (-0.709, -2.774, -1.888)
C11: at (0.296, -3.211, -2.784)
O12: at (-1.868, -2.579, -2.074)
H13: at (0.592, 4.285, 3.298)
H14: at (1.104, 2.549, 3.631)
H15: at (-0.337, 2.916, 2.519)
H16: at (2.672, 2.387, 0.482)
H17: at (2.239, 1.407, 1.924)
H18: at (0.353, 2.192, -0.408)
H19: at (0.461, -0.129, 1.650)
H20: at (-2.535, -0.019, -1.298)
H21: at (-1.871, 1.528, -0.720)
H22: at (-0.851, 0.424, -1.789)
H23: at (-0.798, -1.984, 1.239)
H24: at (-2.078, -1.897, 0.049)
H25: at (0.705, -2.222, -0.569)
H26: at (0.170, -4.361, -2.706)
H27: at (0.056, -2.961, -3.815)
H28: at (1.327, -2.989, -2.459)

Relaxed:
C1: at (0.716, 3.279, 2.833)
O2: at (1.625, 3.382, 1.761)
C3: at (1.880, 2.128, 1.146)
C4: at (0.706, 1.573, 0.408)
C5: at (0.094, 0.445, 0.802)
N6: at (-1.049, -0.123, 0.265)
C7: at (-1.579, 0.481, -0.939)
C8: at (-1.101, -1.564, 0.302)
N9: at (-0.258, -2.224, -0.678)
C10: at (-0.748, -2.665, -1.873)
C11: at (0.271, -3.273, -2.804)
O12: at (-1.931, -2.608, -2.156)
H13: at (0.625, 4.269, 3.269)
H14: at (1.086, 2.584, 3.595)
H15: at (-0.267, 2.937, 2.502)
H16: at (2.710, 2.319, 0.467)
H17: at (2.217, 1.407, 1.903)
H18: at (0.342, 2.140, -0.439)
H19: at (0.487, -0.098, 1.656)
H20: at (-2.471, -0.059, -1.243)
H21: at (-1.835, 1.521, -0.739)
H22: at (-0.860, 0.455, -1.766)
H23: at (-0.801, -1.889, 1.297)
H24: at (-2.116, -1.893, 0.103)
H25: at (0.738, -2.206, -0.548)
H26: at (0.183, -4.357, -2.751)
H27: at (0.041, -2.967, -3.820)
H28: at (1.293, -2.992, -2.557)